## Computed reaction enthalpies from bond strengths (isolated molecules, 298.15 K, bond dissociation enthalpies in kJ/mol, ±2 kJ/mol)

CSC1CCCC(F)C1 + hydrogen fluoride, F -> fluorine, FF + methylthiocyclohexane, CSC1CCCCC1
Broken: F-C in CSC1CCCC(F)C1 482, F-H in hydrogen fluoride, F 570
Formed: F-F in fluorine, FF 160, C-H in methylthiocyclohexane, CSC1CCCCC1 414
ΔH = 1052 - 574 = 478 kJ/mol

OCCSc1ncns1 + chlorine, ClCl -> OCCSc1nc(Cl)ns1 + hydrogen chloride, Cl
Broken: C-H in OCCSc1ncns1 476, Cl-Cl in chlorine, ClCl 242
Formed: C-Cl in OCCSc1nc(Cl)ns1 401, H-Cl in hydrogen chloride, Cl 431
ΔH = 718 - 832 = -114 kJ/mol

CC(=O)OC1CCN(S)CC1 + hydrogen sulfide, S -> CC(=O)S + OC1CCN(S)CC1
Broken: C-O in CC(=O)OC1CCN(S)CC1 423, S-H in hydrogen sulfide, S 380
Formed: C-S in CC(=O)S 310, O-H in OC1CCN(S)CC1 444
ΔH = 803 - 754 = 49 kJ/mol